Geometry (computed, isolated molecules, Å, at the energy minimum)

CC(=O)C[C@H]1C(=O)N[C@H]1c1ccc(F)cc1, C12H12FNO2

Rotational constants (GHz): 0.777, 0.392, 0.308

28
C12H12FNO2
F -0.1581 4.0544 -1.7012
C -0.7013 1.0035 2.7320
C -0.5157 -2.9553 -0.5125
H 1.8919 3.1434 -0.4271
O -1.2938 -3.8672 -0.4245
N 0.0972 -2.3542 -1.5807
C 0.8644 -1.3874 -0.7948
H -1.4179 -0.5679 0.6822
C -0.8040 1.8184 -2.0007
H -1.6745 2.1481 -2.5476
H -1.6496 0.6691 3.1517
H -1.2281 -0.2749 -2.1704
C -0.5432 0.4684 -1.7865
H -0.1090 1.5135 3.4851
O 1.2589 -0.2943 2.3509
C 0.0708 -0.1519 2.1587
H 0.1493 -2.6237 -2.5493
H -1.3222 -1.7437 1.9714
H 1.9379 -1.5750 -0.8114
C 1.4684 1.0305 -0.5994
C 0.1825 -2.0101 0.4739
C 0.5902 0.0610 -1.0859
C 0.0852 2.7495 -1.4985
H -0.9306 1.6968 1.9198
H 2.3452 0.7251 -0.0444
C -0.7143 -1.1262 1.3036
C 1.2214 2.3829 -0.7985
H 0.8989 -2.5326 1.1040

CC(=O)C[C@H]1C(=O)N[C@@H]1c1ccc(F)cc1, C12H12FNO2

Rotational constants (GHz): 0.800, 0.322, 0.243

28
C12H12FNO2
C -1.3764 0.4954 -0.2015
F -5.0138 -0.0392 1.6309
C -3.1957 -0.9568 0.4626
H -3.7931 2.2268 1.4652
C 2.3692 -0.1922 -0.1984
C 2.0746 -1.6517 0.0696
C -2.0361 1.5726 0.3858
H 0.1049 -0.0678 -1.6412
H -1.5888 2.5565 0.3567
H 3.7628 -2.4549 -0.9818
C 3.2354 -2.6033 -0.0396
C 1.2073 0.7225 0.1146
C -0.0269 0.6609 -0.8402
H 2.8832 -3.6267 0.0371
N 0.3214 2.0254 -1.2457
H 3.9464 -2.4001 0.7620
H -0.0882 2.6592 -1.9120
O 0.9564 -2.0284 0.3469
C -3.8227 0.1360 1.0340
H -1.4520 -1.6117 -0.5916
H 3.2532 0.1095 0.3682
H 0.9259 0.6784 1.1647
C -1.9676 -0.7670 -0.1572
O 2.1983 3.0343 -0.2354
H -3.6643 -1.9284 0.5082
C 1.4018 2.1516 -0.4181
H 2.6530 -0.1020 -1.2528
C -3.2683 1.4011 1.0088